Enthalpies of homolysis, calculated (gas phase, 298.15 K, from a machine-learned potential, ±2 kJ/mol):

SCC=C=CC1CO1

bond: radicals formed; enthalpy of homolysis (kJ/mol)
C-S: sulfanyl radical ([SH]) + [CH2]C=C=CC1CO1; 256.1
C-C: [CH2]S + [CH]=C=CC1CO1; 299.2
C-H: S[CH]C=C=CC1CO1 + hydrogen atom ([H]); 349.8
C-C: [CH]=C=CCS + [CH]1CO1; 354.1
S-H: [S]CC=C=CC1CO1 + hydrogen atom ([H]); 363.4
C-H: SC[C]=C=CC1CO1 + hydrogen atom ([H]); 367.5
C-H: SCC=C=[C]C1CO1 + hydrogen atom ([H]); 371.6
C-H: SCC=C=C[C]1CO1 + hydrogen atom ([H]); 402.7
C-H: SCC=C=CC1[CH]O1 + hydrogen atom ([H]); 433.6

SCC=C=Cc1ccncc1

C-S: sulfanyl radical ([SH]) + [CH2]C=C=Cc1ccncc1; 260.3
C-C: [CH2]S + [CH]=C=Cc1ccncc1; 285.1
C-H: SC[C]=C=Cc1ccncc1 + hydrogen atom ([H]); 351.4
C-H: S[CH]C=C=Cc1ccncc1 + hydrogen atom ([H]); 353.7
C-H: SCC=C=[C]c1ccncc1 + hydrogen atom ([H]); 362.1
S-H: [S]CC=C=Cc1ccncc1 + hydrogen atom ([H]); 366.3
C-C: [CH]=C=CCS + [c]1ccncc1; 396.1
C-H: SCC=C=Cc1c[c]ncc1 + hydrogen atom ([H]); 450.1
C-H: SCC=C=Cc1[c]cncc1 + hydrogen atom ([H]); 475.9

BrC=C=Cc1cccs1

C-Br: bromine atom ([Br]) + [CH]=C=Cc1cccs1; 205.5
C-H: BrC=C=[C]c1cccs1 + hydrogen atom ([H]); 351.5
C-H: Br[C]=C=Cc1cccs1 + hydrogen atom ([H]); 363.1
C-C: [CH]=C=CBr + [c]1cccs1; 415.0
C-H: BrC=C=Cc1c[c]cs1 + hydrogen atom ([H]); 483.5
C-H: BrC=C=Cc1[c]ccs1 + hydrogen atom ([H]); 486.9
C-H: BrC=C=Cc1cc[c]s1 + hydrogen atom ([H]); 493.2

C#CC=C=C

C-H: C#C[C]=C=C + hydrogen atom ([H]); 348.2
C-H: [CH]=C=CC#C + hydrogen atom ([H]); 357.1
C-C: [C]#C + [CH]=C=C; 481.9
C-H: [C]#CC=C=C + hydrogen atom ([H]); 545.9

C#CC=C=CCC(=O)O

C-C: [CH]=C=CC#C + [CH2]C(=O)O; 293.3
C-C: C#CC=C=C[CH2] + O=[C]O; 333.2
C-H: C#C[C]=C=CCC(=O)O + hydrogen atom ([H]); 346.0
C-H: C#CC=C=C[CH]C(=O)O + hydrogen atom ([H]); 348.0
C-H: C#CC=C=[C]CC(=O)O + hydrogen atom ([H]); 354.2
C-O: C#CC=C=CC[C]=O + hydroxyl radical ([OH]); 456.5
O-H: C#CC=C=CCC([O])=O + hydrogen atom ([H]); 460.6
C-C: [C]#C + [CH]=C=CCC(=O)O; 479.1
C-H: [C]#CC=C=CCC(=O)O + hydrogen atom ([H]); 546.6

C#CCC=C=CC

C-C: C#C[CH2] + [CH]=C=CC; 279.9
C-H: C#C[CH]C=C=CC + hydrogen atom ([H]); 331.2
C-C: [CH]=C=CCC#C + methyl radical ([CH3]); 334.2
C-H: C#CCC=C=[C]C + hydrogen atom ([H]); 365.3
C-H: C#CCC=C=C[CH2] + hydrogen atom ([H]); 372.5
C-H: C#CC[C]=C=CC + hydrogen atom ([H]); 375.8
C-C: [C]#C + [CH2]C=C=CC; 465.4
C-H: [C]#CCC=C=CC + hydrogen atom ([H]); 557.6